**Enthalpies of isomers, computed (gas phase, 298.15 K, ±1.1 kJ/mol)**

C14H21N5O3S

isomer                                                ΔH relative to the lowest isomer listed (kJ/mol)
CC(=O)N(C[C@@H]1C[C@@]2(NO)CCN[C@H]2S1)c1nc(O)ccc1N   0
CC(=O)N(C[C@@H]1C[C@]2(NO)CCN[C@@H]2S1)c1nc(O)ccc1N   12
CC(=O)N(C[C@@H]1C[C@@]2(NO)CCN[C@@H]2S1)c1nc(O)ccc1N  53
CC(=O)N(C[C@@H]1C[C@]2(NO)CCN[C@H]2S1)c1nc(O)ccc1N    54

C11H18FNO2

isomer                                ΔH relative to the lowest isomer listed (kJ/mol)
O=C(O)[C@@H]1CCCCC[C@H]2NCC[C@]21F    0
O=C(O)[C@@H]1CCCCC[C@@H]2NCC[C@@]21F  1
O=C(O)[C@@H]1CCCCC[C@H]2NCC[C@@]21F   4
O=C(O)[C@@H]1CCCCC[C@@H]2NCC[C@]21F   6

C9H10N6O2S

isomer                               ΔH relative to the lowest isomer listed (kJ/mol)
CC(=O)NC(=O)CS/C(=C/C#N)c1[nH]nnc1N  0
CC(=O)NC(=O)CS/C(=C\C#N)c1[nH]nnc1N  6

C8H15NO2

isomer                        ΔH relative to the lowest isomer listed (kJ/mol)
CN(C)C[C@@H](CC=O)[C@@H]1CO1  0
CN(C)C[C@@H](CC=O)[C@H]1CO1   2

C12H11FO2

isomer                               ΔH relative to the lowest isomer listed (kJ/mol)
O=C[C@@H]1CC[C@H](c2ccc(F)cc2)C1=O   0
O=C[C@@H]1CC[C@@H](c2ccc(F)cc2)C1=O  3

C3H8BrNO

isomer          ΔH relative to the lowest isomer listed (kJ/mol)
NC[C@@H](O)CBr  0
N[C@@H](CO)CBr  3